# Computed isomers (isolated molecules, 298.15 K)

## C3H4FNO (±0.3 kcal/mol)

isomer: relative enthalpy (kcal/mol)
O/C=C\C=N\F: 52.4
O=C[C@@H]1N[C@H]1F: 30.3
O=C/C=N/CF: 20.0
C=NC(=O)CF: 18.4
C[C@@](O)(F)C#N: 2.2
N#CC[C@@H](O)F: 0.0

## C16H28O3S (±0.9 kcal/mol)

O=S(=O)(C1CCOCC1)[C@@H]1CCCCC[C@@H]2CCC[C@H]21: 29.6
OC[C@@]12CCCO[C@@H]1[C@@H](O[C@@H]1CCCCSC1)CCC2: 26.5
CCO[C@@H]1CC[C@@H]([C@H](C)[C@@H]2CCC[C@@H](C(=O)O)C2)SC1: 0.0

## C14H20FNO (±0.3 kcal/mol)

CO[C@@H]1CC[C@H](Cc2cccc(F)c2)CCN1: 1.5
CO[C@@H]1CC[C@@H](Cc2cccc(F)c2)CCN1: 0.0